Electron affinities of radicals (calculated, isolated molecules, 298.15 K, machine-learned potential, ±0.03 eV)

{"radical": "[CH2]C(=O)Oc1cccc(C=CCS(C)(=O)=O)c1", "anion": "[CH2-]C(=O)Oc1cccc(C=CCS(C)(=O)=O)c1", "electron_affinity_ev": 2.709}
{"radical": "CC(=O)Oc1cccc(C=C[CH]S(C)(=O)=O)c1", "anion": "CC(=O)Oc1cccc(C=C[CH-]S(C)(=O)=O)c1", "electron_affinity_ev": 2.333}
{"radical": "[CH2]S(=O)(=O)CC=Cc1cccc(OC(C)=O)c1", "anion": "[CH2-]S(=O)(=O)CC=Cc1cccc(OC(C)=O)c1", "electron_affinity_ev": 2.439}
{"radical": "COC(=O)[C](F)Cc1ccc(N)cc1", "anion": "COC(=O)[C-](F)Cc1ccc(N)cc1", "electron_affinity_ev": 1.562}
{"radical": "COC(=O)C(F)Cc1ccc([NH])cc1", "anion": "COC(=O)C(F)Cc1ccc([NH-])cc1", "electron_affinity_ev": 1.888}